Relaxed molecules, calculated positions (Å). Atoms in no particular order

21
C7H11ClO2
O 0.221 -0.847 0.870
H -3.259 -0.898 -1.239
H -0.732 -0.385 -2.957
H -2.651 -1.971 -2.576
C 0.542 0.453 0.897
Cl 4.038 2.290 1.890
C -1.119 -1.456 -1.053
C 1.974 0.639 1.325
H 2.125 0.138 2.280
H -1.382 -2.057 0.989
H 1.730 2.614 2.171
H 2.616 0.134 0.603
H 2.196 2.610 0.469
C -2.410 -1.264 -1.799
H -0.499 -2.285 -1.363
C 2.326 2.106 1.421
H -1.345 0.674 -1.602
H -1.782 -0.355 0.657
C -1.266 -0.317 -2.021
C -1.109 -1.175 0.414
O -0.211 1.353 0.620

Bonds of each atom but hydrogen, with their lengths:
O1: C5 1.339, C20 1.444
C5: O1 1.339, C8 1.506, O21 1.206
Cl6: C16 1.785
C7: C14 1.503, H15 1.081, C19 1.502, C20 1.494
C8: C5 1.506, H9 1.089, H12 1.090, C16 1.512
C14: H2 1.081, H4 1.078, C7 1.503, C19 1.502
C16: Cl6 1.785, C8 1.512, H11 1.084, H13 1.085
C19: H3 1.080, C7 1.502, C14 1.502, H17 1.079
C20: O1 1.444, C7 1.494, H10 1.088, H18 1.088
O21: C5 1.206

Double bond: C5=O21

SMILES: O=C(CCCl)OCC1CC1

Atoms in the order of the SMILES: O21, C5, C8, C16, Cl6, O1, C20, C7, C14, C19

---

21
C10H9NO
H 1.302 2.320 -1.413
H 2.007 3.299 -0.122
H -1.410 0.977 2.049
C -0.191 0.666 0.325
C -1.217 0.324 1.210
N -2.501 -2.777 -0.297
H -2.764 -1.069 1.707
C 0.572 1.909 0.574
H 4.579 -0.053 -0.179
H -0.481 -1.962 -1.808
C 3.757 0.614 -0.249
C 0.062 -0.173 -0.761
O 0.321 2.641 1.510
H -2.085 -3.493 -0.868
C -0.688 -1.321 -0.961
C -1.711 -1.659 -0.073
H -2.965 -3.147 0.514
C 1.694 2.294 -0.394
C -1.969 -0.818 1.018
C 2.828 1.378 -0.326
H 0.860 0.053 -1.456

Bonds of each atom but hydrogen, with their lengths:
C4: C5 1.397, C8 1.480, C12 1.395
C5: H3 1.081, C4 1.397, C19 1.381
N6: H14 1.006, C16 1.387, H17 1.005
C8: C4 1.480, O13 1.214, C18 1.531
C11: H9 1.061, C20 1.205
C12: C4 1.395, C15 1.386, H21 1.082
O13: C8 1.214
C15: H10 1.082, C12 1.386, C16 1.396
C16: N6 1.387, C15 1.396, C19 1.401
C18: H1 1.092, H2 1.087, C8 1.531, C20 1.459
C19: C5 1.381, H7 1.082, C16 1.401
C20: C11 1.205, C18 1.459

Double bond: C8=O13
Triple bond: C11#C20
Aromatic bonds: C4:C5, C4:C12, C5:C19, C12:C15, C15:C16, C16:C19

SMILES: C#CCC(=O)c1ccc(N)cc1

Atoms in the order of the SMILES: C11, C20, C18, C8, O13, C4, C12, C15, C16, N6, C19, C5

---

33
C16H15FO
H -5.068 1.026 -0.132
C 3.042 1.915 -1.049
H 1.562 -2.371 -1.018
C -3.474 -0.377 0.270
H 1.717 3.434 -1.794
C 0.754 1.518 -1.676
H 2.056 -2.993 1.328
H 3.255 -2.108 -0.620
O 0.630 -1.501 1.381
C -4.057 0.881 0.220
H 0.057 -0.499 -1.443
C -0.362 -2.325 0.961
H -1.463 2.706 1.416
C 1.941 -1.942 1.048
H 2.612 -1.340 1.656
F -3.860 3.194 0.588
H 4.128 0.208 -0.339
H -0.196 1.881 -2.043
C 2.242 -1.748 -0.434
C 3.179 0.574 -0.712
H 3.881 2.588 -0.936
C -1.443 0.566 1.146
C -2.014 1.832 1.100
C 2.110 -0.310 -0.855
C -2.161 -0.562 0.724
H -4.046 -1.235 -0.055
C 0.897 0.175 -1.340
C 1.826 2.391 -1.532
H -2.302 -2.706 0.432
C -3.309 1.968 0.636
H -0.433 0.454 1.501
H -0.091 -3.373 0.871
C -1.613 -1.918 0.705

Bonds of each atom but hydrogen, with their lengths:
C2: C20 1.389, H21 1.081, C28 1.392
C4: C10 1.387, C25 1.402, H26 1.081
C6: H18 1.081, C27 1.392, C28 1.390
O9: C12 1.356, C14 1.423
C10: H1 1.080, C4 1.387, C30 1.384
C12: O9 1.356, H32 1.086, C33 1.340
C14: H7 1.094, O9 1.423, H15 1.087, C19 1.525
F16: C30 1.345
C19: H3 1.092, H8 1.091, C14 1.525, C24 1.504
C20: C2 1.389, H17 1.083, C24 1.395
C22: C23 1.390, C25 1.402, H31 1.076
C23: H13 1.080, C22 1.390, C30 1.382
C24: C19 1.504, C20 1.395, C27 1.393
C25: C4 1.402, C22 1.402, C33 1.463
C27: C6 1.392, H11 1.082, C24 1.393
C28: C2 1.392, H5 1.081, C6 1.390
C30: C10 1.384, F16 1.345, C23 1.382
C33: C12 1.340, C25 1.463, H29 1.082

Double bond: C12=C33
Aromatic bonds: C2:C20, C2:C28, C4:C10, C4:C25, C6:C27, C6:C28, C10:C30, C20:C24, C22:C23, C22:C25, C23:C30, C24:C27

SMILES: Fc1ccc(/C=C\OCCc2ccccc2)cc1

Atoms in the order of the SMILES: F16, C30, C10, C4, C25, C33, C12, O9, C14, C19, C24, C20, C2, C28, C6, C27, C22, C23

---

23
C7H11F3S2
H 0.797 2.971 -3.108
S -1.568 1.259 -0.515
H -0.331 -1.761 3.918
H -0.661 -0.924 -0.979
H -1.716 -0.187 2.552
F 1.250 0.904 -4.550
C 1.155 0.898 -3.214
S 0.173 2.212 -0.950
C -0.138 -0.519 1.083
C -1.073 -0.439 -0.096
C 0.135 -1.230 3.091
F 0.634 -0.283 -2.860
H -2.029 -0.915 0.142
C 0.128 -1.911 1.704
C 0.318 2.061 -2.748
H 0.808 -0.034 0.838
H 1.018 -2.450 1.387
F 2.397 0.948 -2.727
H -0.384 0.961 2.784
H -0.743 -2.557 1.589
C -0.637 -0.048 2.465
H -0.674 1.982 -3.185
H 1.142 -0.936 3.380

Bonds of each atom but hydrogen, with their lengths:
S2: S8 2.032, C10 1.818
F6: C7 1.339
C7: F6 1.339, F12 1.338, C15 1.507, F18 1.335
S8: S2 2.032, C15 1.810
C9: C10 1.507, C14 1.547, H16 1.091, C21 1.543
C10: S2 1.818, H4 1.088, C9 1.507, H13 1.094
C11: H3 1.088, C14 1.545, C21 1.544, H23 1.088
F12: C7 1.338
C14: C9 1.547, C11 1.545, H17 1.088, H20 1.090
C15: H1 1.090, C7 1.507, S8 1.810, H22 1.087
F18: C7 1.335
C21: H5 1.091, C9 1.543, C11 1.544, H19 1.088

SMILES: FC(F)(F)CSSCC1CCC1

Atoms in the order of the SMILES: F12, C7, F6, F18, C15, S8, S2, C10, C9, C21, C11, C14

---

16
C5H7NO2Si
H -0.852 -1.022 3.347
C 0.100 -0.951 -0.027
C -0.288 -0.835 -1.481
H -0.165 -1.948 0.329
C 0.014 0.479 -2.205
H -0.894 1.078 -2.150
N 1.984 1.789 -1.094
C -0.588 0.089 0.850
O -0.849 -1.721 -2.076
H 1.180 -0.830 0.087
H 0.223 0.255 -3.248
H 1.282 -0.008 2.898
C 1.111 1.233 -1.610
Si -0.176 0.133 2.726
H -0.674 1.401 3.273
O -1.407 0.858 0.381

Bonds of each atom but hydrogen, with their lengths:
C2: C3 1.509, H4 1.091, C8 1.524, H10 1.093
C3: C2 1.509, C5 1.530, O9 1.206
C5: C3 1.530, H6 1.089, H11 1.087, C13 1.458
N7: C13 1.157
C8: C2 1.524, Si14 1.921, O16 1.217
O9: C3 1.206
C13: C5 1.458, N7 1.157
Si14: H1 1.475, C8 1.921, H12 1.475, H15 1.468
O16: C8 1.217

Double bonds: C3=O9, C8=O16
Triple bond: N7#C13

SMILES: N#CCC(=O)CC(=O)[SiH3]

Atoms in the order of the SMILES: N7, C13, C5, C3, O9, C2, C8, O16, Si14

---

17
C5H10N2
H -1.193 -1.927 2.055
H -2.296 0.027 1.194
C 0.184 1.258 0.194
C 0.229 -0.316 -1.207
H 0.333 1.132 1.266
C -0.903 0.308 -0.408
N -0.701 -1.279 1.456
H 2.980 1.114 -0.081
H -1.636 0.846 -1.014
H -0.052 -1.819 0.898
C -1.638 -0.587 0.575
H -2.279 -1.269 0.002
H 3.003 0.029 -1.351
H 0.058 2.312 -0.054
C 1.153 0.510 -0.683
H 0.261 -1.102 -1.948
N 2.494 0.766 -0.891

Bonds of each atom but hydrogen, with their lengths:
C3: H5 1.090, C6 1.564, H14 1.090, C15 1.506
C4: C6 1.520, C15 1.346, H16 1.081
C6: C3 1.564, C4 1.520, H9 1.093, C11 1.519
N7: H1 1.010, H10 1.012, C11 1.460
C11: H2 1.092, C6 1.519, N7 1.460, H12 1.097
C15: C3 1.506, C4 1.346, N17 1.381
N17: H8 1.007, H13 1.007, C15 1.381

Double bond: C4=C15

SMILES: NC[C@@H]1C=C(N)C1

Atoms in the order of the SMILES: N7, C11, C6, C4, C15, N17, C3

---

26
C10H12N2OS
H -0.890 -1.397 0.722
H -3.043 -3.335 2.965
C -0.038 -2.874 -0.383
H -2.556 -1.609 2.504
H -0.130 0.065 -2.598
C 1.312 1.246 0.779
H 1.154 4.402 -1.635
C 1.251 -0.104 0.486
S 0.105 -4.479 -0.794
H 0.749 5.424 -0.238
C -2.457 -2.675 2.348
C 0.875 2.188 -0.156
N 0.672 -1.922 -1.046
C 0.727 -0.538 -0.736
H 1.615 -0.834 1.196
H 0.021 2.473 -2.116
C 0.573 4.466 -0.713
H 1.713 1.596 1.719
C 0.365 1.765 -1.381
N -0.848 -2.396 0.597
O 0.991 3.485 0.219
H 1.218 -2.284 -1.810
H -1.530 -4.242 1.246
C -1.642 -3.184 1.424
H -0.489 4.362 -0.943
C 0.283 0.401 -1.656

Bonds of each atom but hydrogen, with their lengths:
C3: S9 1.663, N13 1.360, N20 1.358
C6: C8 1.383, C12 1.397, H18 1.080
C8: C6 1.383, C14 1.399, H15 1.081
S9: C3 1.663
C11: H2 1.077, H4 1.082, C24 1.333
C12: C6 1.397, C19 1.393, O21 1.355
N13: C3 1.360, C14 1.419, H22 1.006
C14: C8 1.399, N13 1.419, C26 1.388
C17: H7 1.092, H10 1.084, O21 1.416, H25 1.092
C19: C12 1.393, H16 1.077, C26 1.394
N20: H1 1.008, C3 1.358, C24 1.391
O21: C12 1.355, C17 1.416
C24: C11 1.333, N20 1.391, H23 1.079
C26: H5 1.082, C14 1.388, C19 1.394

Double bonds: C3=S9, C11=C24
Aromatic bonds: C6:C8, C6:C12, C8:C14, C12:C19, C14:C26, C19:C26

SMILES: C=CNC(=S)Nc1ccc(OC)cc1

Atoms in the order of the SMILES: C11, C24, N20, C3, S9, N13, C14, C8, C6, C12, O21, C17, C19, C26

---

20
C7H8N2O3
N -1.279 0.998 0.959
C -0.038 1.240 0.079
H -1.085 -1.019 -0.539
O -1.100 0.792 2.141
O 0.995 0.428 0.498
C 0.359 2.664 0.245
C 1.025 -3.702 -0.099
H 1.762 -1.431 0.584
H 0.815 2.913 1.194
H -0.309 3.300 -1.647
C 0.150 3.569 -0.706
N 2.025 -4.205 0.189
C -0.225 -3.033 -0.455
H -1.027 -3.473 0.140
H 0.432 4.601 -0.565
H -0.444 -3.265 -1.498
C -0.184 -1.542 -0.251
H -0.384 1.011 -0.928
O -2.357 1.068 0.388
C 0.868 -0.914 0.270

Bonds of each atom but hydrogen, with their lengths:
N1: C2 1.540, O4 1.213, O19 1.222
C2: N1 1.540, O5 1.379, C6 1.488, H18 1.089
O4: N1 1.213
O5: C2 1.379, C20 1.367
C6: C2 1.488, H9 1.082, C11 1.329
C7: N12 1.156, C13 1.462
C11: C6 1.329, H10 1.081, H15 1.079
N12: C7 1.156
C13: C7 1.462, H14 1.091, H16 1.091, C17 1.505
C17: H3 1.081, C13 1.505, C20 1.331
O19: N1 1.222
C20: O5 1.367, H8 1.079, C17 1.331

Double bonds: N1=O19, C6=C11, C17=C20
Triple bond: C7#N12

SMILES: C=C[C@@H](O/C=C/CC#N)[N+](=O)[O-]

Atoms in the order of the SMILES: C11, C6, C2, O5, C20, C17, C13, C7, N12, N1, O19, O4